## Computed conformers (gas phase, atoms numbered as in the SMILES, hydrogens last, ±0.1 kcal/mol)

### Oc1cccnc1Br

conformer  shape              energy above the lowest (kcal/mol)
1          H9-O1-C2-C3 -180°  0.00
2          H9-O1-C2-C3 -1°    4.37

### Oc1cccnc1Cl

conformer  shape              energy above the lowest (kcal/mol)
1          H9-O1-C2-C3 -180°  0.00
2          H9-O1-C2-C3 -1°    4.21

### Oc1ncccc1S

conformer  shape                                 energy above the lowest (kcal/mol)
1          H9-O1-C2-N3 0°; C6-C7-S8-H13 179°     0.00
2          H9-O1-C2-N3 -177°; C6-C7-S8-H13 -97°  3.11

### Sc1cccnc1[C@@H]1CO1

conformer  shape                                energy above the lowest (kcal/mol)
1          H11-S1-C2-C3 147°; N6-C7-C8-C9 -42°  0.00
2          H11-S1-C2-C3 -20°; N6-C7-C8-C9 -37°  1.66
3          H11-S1-C2-C3 6°; N6-C7-C8-C9 94°     3.21